## Calculated bond lengths and angles (isolated molecules, atoms numbered as in the SMILES, hydrogens last)

### CC(C)[C@H](C)CN

| bond | length (Å) |
| --- | --- |
| C1-C2 | 1.525 |
| C2-C3 | 1.526 |
| C2-C4 | 1.537 |
| C4-C5 | 1.525 |
| C4-C6 | 1.527 |
| C6-N7 | 1.463 |

| angle | value (degrees) |
| --- | --- |
| C1-C2-C3 | 109.9 |
| C1-C2-C4 | 111.7 |
| C3-C2-C4 | 113.5 |
| C2-C4-C5 | 114.0 |
| C2-C4-C6 | 111.2 |
| C5-C4-C6 | 110.5 |
| C4-C6-N7 | 110.6 |

### CC(C)[C@H](CN)CCC#N

| bond | length (Å) |
| --- | --- |
| C1-C2 | 1.528 |
| C2-C3 | 1.526 |
| C2-C4 | 1.540 |
| C4-C5 | 1.528 |
| C5-N6 | 1.464 |
| C4-C7 | 1.532 |
| C7-C8 | 1.530 |
| C8-C9 | 1.464 |
| C9#N10 | 1.156 |

| angle | value (degrees) |
| --- | --- |
| C1-C2-C3 | 109.0 |
| C1-C2-C4 | 111.3 |
| C3-C2-C4 | 112.3 |
| C2-C4-C5 | 112.9 |
| C2-C4-C7 | 110.5 |
| C5-C4-C7 | 111.5 |
| C4-C5-N6 | 111.2 |
| C4-C7-C8 | 114.5 |
| C7-C8-C9 | 112.1 |
| C8-C9-N10 | 178.1 |